Reaction energies (calculated, isolated molecules, 298.15 K, from a machine-learned potential, ±0.6 kcal/mol)

| reaction | reaction enthalpy (kcal/mol) |
| --- | --- |
| CC(OO)C(F)(F)F + dimethyl sulfide, CSC -> CC(O)C(F)(F)F + dimethyl sulfoxide, CS(C)=O | -47.3 |
| CC(OO)C(F)(F)F + methane, C -> ethane, CC + OOCC(F)(F)F | 7.1 |
| CC(OO)C(F)(F)F + hydrogen, [H][H] -> CC(O)C(F)(F)F + water, O | -77.8 |
| CC(OO)C(F)(F)F + methane, C -> CC(C)OO + fluoroform, FC(F)F | 5.2 |
| CC(OO)C(F)(F)F + chlorine, ClCl -> OOC(CCl)C(F)(F)F + hydrogen chloride, Cl | -23.8 |
| CC(OO)C(F)(F)F + chlorine, ClCl -> CC(Cl)(OO)C(F)(F)F + hydrogen chloride, Cl | -27.5 |
| CC(OO)C(F)(F)F -> CC(=O)C(F)(F)F + water, O | -55.3 |